# Computed isomers of C5H9NO (gas phase, 298.15 K, machine-learned potential, ±0.3 kcal/mol)

isomer,enthalpy above the lowest of these (kcal/mol)
C=CN[C@H](O)C=C,0.0
C=C[C@H]1N[C@H]1OC,20.8
O=NCCC1CC1,42.7
CN(C)[C@H]1C=C1O,41.5
C=C(C)[C@H]1O[C@H]1N,3.6